**Calculated bond strengths (gas phase, 298.15 K, some bonds left out, ±0.02 eV)**

CN(C)CSCC(=O)O:

bond: radicals formed | bond dissociation enthalpy (eV)
C-N: methyl radical, [CH3] + C[N]CSCC(=O)O | 3.513
C-N: C[N]C + [CH2]SCC(=O)O | 3.340
C-S: [CH2]N(C)C + O=C(O)C[S] | 3.086
C-S: CN(C)C[S] + [CH2]C(=O)O | 3.055
C-C: [CH2]SCN(C)C + O=[C]O | 3.745
C-O: CN(C)CSC[C]=O + hydroxyl radical, [OH] | 4.810
C-H: [CH2]N(C)CSCC(=O)O + hydrogen atom, [H] | 4.115
C-H: CN(C)[CH]SCC(=O)O + hydrogen atom, [H] | 3.963
C-H: CN(C)CS[CH]C(=O)O + hydrogen atom, [H] | 3.861
O-H: CN(C)CSCC([O])=O + hydrogen atom, [H] | 4.698

O=C(CNC1SC(O)NC1OC(F)(F)F)c1cccnn1:

C-C: O=[C]c1cccnn1 + [CH2]NC1SC(O)NC1OC(F)(F)F | 3.675
C-N: [CH2]C(=O)c1cccnn1 + [NH]C1SC(O)NC1OC(F)(F)F | 3.424
C-N: [NH]CC(=O)c1cccnn1 + OC1NC(OC(F)(F)F)[CH]S1 | 3.432
C-O: O=C(CNC1S[CH]NC1OC(F)(F)F)c1cccnn1 + hydroxyl radical, [OH] | 4.099
C-O: O=C(CNC1[CH]NC(O)S1)c1cccnn1 + [O]C(F)(F)F | 4.395
C-F: O=C(CNC1SC(O)NC1O[C](F)F)c1cccnn1 + fluorine atom, [F] | 5.724
C-C: O=[C]CNC1SC(O)NC1OC(F)(F)F + [c]1cccnn1 | 4.319
C-H: O=C([CH]NC1SC(O)NC1OC(F)(F)F)c1cccnn1 + hydrogen atom, [H] | 3.319
N-H: O=C(C[N]C1SC(O)NC1OC(F)(F)F)c1cccnn1 + hydrogen atom, [H] | 4.357
C-H: O=C(CN[C]1SC(O)NC1OC(F)(F)F)c1cccnn1 + hydrogen atom, [H] | 4.013
C-H: O=C(CNC1S[C](O)NC1OC(F)(F)F)c1cccnn1 + hydrogen atom, [H] | 4.154
O-H: [O]C1NC(OC(F)(F)F)C(NCC(=O)c2cccnn2)S1 + hydrogen atom, [H] | 4.701
N-H: O=C(CNC1SC(O)[N]C1OC(F)(F)F)c1cccnn1 + hydrogen atom, [H] | 4.448
C-H: O=C(CNC1SC(O)N[C]1OC(F)(F)F)c1cccnn1 + hydrogen atom, [H] | 4.217
C-H: O=C(CNC1SC(O)NC1OC(F)(F)F)c1[c]ccnn1 + hydrogen atom, [H] | 5.130
C-H: O=C(CNC1SC(O)NC1OC(F)(F)F)c1c[c]cnn1 + hydrogen atom, [H] | 5.045
C-H: O=C(CNC1SC(O)NC1OC(F)(F)F)c1cc[c]nn1 + hydrogen atom, [H] | 4.945

CCC1CCCC(F)O1:

C-C: methyl radical, [CH3] + [CH2]C1CCCC(F)O1 | 3.944
C-C: ethyl radical, [CH2]C + FC1CCC[CH]O1 | 3.870
C-F: CCC1CCC[CH]O1 + fluorine atom, [F] | 5.136
C-H: [CH2]CC1CCCC(F)O1 + hydrogen atom, [H] | 4.407
C-H: C[CH]C1CCCC(F)O1 + hydrogen atom, [H] | 4.341
C-H: CC[C]1CCCC(F)O1 + hydrogen atom, [H] | 4.189
C-H: CCC1[CH]CCC(F)O1 + hydrogen atom, [H] | 4.362
C-H: CCC1C[CH]CC(F)O1 + hydrogen atom, [H] | 4.317
C-H: CCC1CCC[C](F)O1 + hydrogen atom, [H] | 4.273

FCC=Cc1cccc(C(F)(F)F)c1:

C-F: fluorine atom, [F] + [CH2]C=Cc1cccc(C(F)(F)F)c1 | 4.021
C-C: [CH2]F + [CH]=Cc1cccc(C(F)(F)F)c1 | 4.431
C-C: [CH]=CCF + FC(F)(F)c1c[c]ccc1 | 5.096
C-C: FCC=Cc1c[c]ccc1 + F[C](F)F | 4.790
C-F: FCC=Cc1cccc([C](F)F)c1 + fluorine atom, [F] | 5.174
C-H: F[CH]C=Cc1cccc(C(F)(F)F)c1 + hydrogen atom, [H] | 3.462
C-H: FC[C]=Cc1cccc(C(F)(F)F)c1 + hydrogen atom, [H] | 4.773
C-H: FCC=[C]c1cccc(C(F)(F)F)c1 + hydrogen atom, [H] | 4.550
C-H: FCC=Cc1[c]ccc(C(F)(F)F)c1 + hydrogen atom, [H] | 4.876
C-H: FCC=Cc1c[c]cc(C(F)(F)F)c1 + hydrogen atom, [H] | 4.916
C-H: FCC=Cc1cc[c]c(C(F)(F)F)c1 + hydrogen atom, [H] | 4.967
C-H: FCC=Cc1[c]c(C(F)(F)F)ccc1 + hydrogen atom, [H] | 4.911